**Electron affinities of radicals (calculated, isolated molecules, 298.15 K, ±0.4 kcal/mol)**

radical: anion, electron affinity (kcal/mol)
N#C[C](O)CC=O: N#C[C-](O)CC=O, 33.3
[S]c1ccc[nH]1: [S-]c1ccc[nH]1, 44.3
SC1=CC=C[N]1: Sc1ccc[n-]1, 50.0
CC(C)(C)C1OCSC[C]1C(=O)NC1(C(=O)O)CCCC1: CC(C)(C)C1OCSC[C-]1C(=O)NC1(C(=O)O)CCCC1, 60.0
N#CC(O)[CH]C=O: N#CC(O)[CH-]C=O, 67.9
N#CC([O])CC=O: N#CC([O-])CC=O, 75.6
CC(C)(C)C1OCSCC1C(=O)[N]C1(C(=O)O)CCCC1: CC(C)(C)C1OCSCC1C(=O)[N-]C1(C(=O)O)CCCC1, 90.7